Reaction energies, calculated (gas phase, 298.15 K, ±4 kJ/mol):

reaction                                                                                                                 type                                             heat of reaction (kJ/mol)  ΔG (kJ/mol)
CC(C)CC(=O)Nc1cccc(CO)c1 + chlorine, ClCl = CC(C)CC(=O)Nc1cccc(C(O)Cl)c1 + hydrogen chloride, Cl                         chlorination of a saturated carbon               -136                       -132
CC(C)CC(=O)Nc1cccc(CO)c1 + nitric acid, O[N+](=O)[O-] = CC(C)CC(=O)Nc1ccc([N+](=O)[O-])c(CO)c1 + water, O                nitration of the aromatic ring with nitric acid  -127                       -117
CC(C)CC(=O)Nc1cccc(F)c1 + methane, C = CCC(C)C + O=CNc1cccc(F)c1                                                         exchange of groups with methane                  41                         30
CC(C)CC(=O)Nc1cccc(F)c1 + methane, C = ethane, CC + CCCC(=O)Nc1cccc(F)c1                                                 exchange of groups with methane                  19                         14
CC(C)CC(=O)Nc1cccc(N)c1 + water, O = CC(C)CC(=O)O + Nc1cccc(N)c1                                                         hydrolysis of the C(=O)-N bond                   10                         4
CC(C)CC(=O)Nc1cccc(N)c1 + chlorine, ClCl = CC(C)(Cl)CC(=O)Nc1cccc(N)c1 + hydrogen chloride, Cl                           chlorination of a saturated carbon               -139                       -133
CC(C)CC(=O)Nc1cccc(O)c1 + methane, C = CC(=O)Nc1cccc(O)c1 + isobutane, CC(C)C                                            exchange of groups with methane                  13                         3
CC(C)CC(=O)Nc1cccc(O)c1 + water, O = CC(C)CC(=O)O + Nc1cccc(O)c1                                                         hydrolysis of the C(=O)-N bond                   10                         2
CC(C)CC(=O)Nc1cccc(S(C)(=O)=O)c1 + chlorine, ClCl = CC(C)C(Cl)C(=O)Nc1cccc(S(C)(=O)=O)c1 + hydrogen chloride, Cl         chlorination of a saturated carbon               -125                       -120
CC(C)CC(=O)Nc1cccc(S(C)(=O)=O)c1 + nitric acid, O[N+](=O)[O-] = CC(C)CC(=O)Nc1cc(S(C)(=O)=O)ccc1[N+](=O)[O-] + water, O  nitration of the aromatic ring with nitric acid  -117                       -109
CC(C)CC(=O)Nc1cccc([N+](=O)[O-])c1 + 3 hydrogen, [H][H] = CC(C)CC(=O)Nc1cccc(N)c1 + 2 water, O                           reduction of the nitro group with hydrogen       -460                       -447
CC(C)CC(=O)Nc1cccc([N+](=O)[O-])c1 + chlorine, ClCl = CC(C)CC(=O)Nc1ccc(Cl)c([N+](=O)[O-])c1 + hydrogen chloride, Cl     chlorination of the aromatic ring                -91                        -89
CC(C)c1cccc(NC(=O)CC(C)(C)C)c1 + chlorine, ClCl = CC(CCl)c1cccc(NC(=O)CC(C)(C)C)c1 + hydrogen chloride, Cl               chlorination of a saturated carbon               -121                       -117
CC(C)c1cccc(NC(=O)CC(C)(C)C)c1 + chlorine, ClCl = CC(C)c1cc(NC(=O)CC(C)(C)C)ccc1Cl + hydrogen chloride, Cl               chlorination of the aromatic ring                -121                       -117
CC(C)c1cccc(NC(=O)CC(F)(F)F)c1 + chlorine, ClCl = CC(C)c1cccc(NC(=O)C(Cl)C(F)(F)F)c1 + hydrogen chloride, Cl             chlorination of a saturated carbon               -97                        -94
CC(C)c1cccc(NC(=O)CC(F)(F)F)c1 + nitric acid, O[N+](=O)[O-] = CC(C)c1cc(NC(=O)CC(F)(F)F)cc([N+](=O)[O-])c1 + water, O    nitration of the aromatic ring with nitric acid  -128                       -121